Geometry (calculated, isolated molecules, Å, at the energy minimum)

23
C12H10O
C 0.77 0.49 0.39
C 0.46 1.17 2.70
H 0.63 2.53 1.05
C 0.60 -1.17 2.15
C -1.29 -0.27 -1.72
H 0.34 1.96 3.43
H 0.59 -2.20 2.45
C 0.44 -0.16 3.10
H -1.06 1.78 -1.19
H -0.37 1.35 -2.75
C 0.88 0.85 -1.06
O -3.33 -0.45 -0.33
C -0.39 -2.36 -3.05
H 0.32 -0.41 4.14
C 0.76 -0.84 0.80
C 0.62 1.49 1.35
H 0.88 -1.62 0.07
H -0.03 -3.19 -3.60
C -0.83 -1.42 -2.44
H 1.43 0.07 -1.60
C -2.37 -0.38 -0.98
H 1.44 1.78 -1.18
C -0.49 1.02 -1.72
SMILES: C#CC(=C=O)CCc1ccccc1

21
C12H7NO
H -1.88 2.37 1.59
H -0.18 -2.03 1.23
O -1.14 -0.45 -2.56
C -0.87 0.53 1.09
C 1.27 0.77 0.03
C 0.26 -0.05 0.53
C -0.22 -3.44 -1.22
C -1.00 1.91 1.15
C -0.70 -1.20 -1.79
C 0.36 -1.55 0.41
H 2.15 0.32 -0.40
H -1.66 -0.10 1.48
C 1.16 2.15 0.09
C -0.21 -2.05 -0.90
C 0.02 2.72 0.65
C -0.21 -4.63 -1.43
H 1.94 2.78 -0.29
N -0.20 5.30 0.77
H 1.41 -1.86 0.48
H -0.20 -5.67 -1.63
C -0.10 4.15 0.72
SMILES: C#CC(=C=O)Cc1ccc(C#N)cc1

11
C6H3NO
C -0.69 -0.06 0.62
C 1.70 -0.45 1.09
H -1.24 0.80 0.99
H -2.06 -1.10 -2.69
C 1.22 1.43 -0.23
C -1.68 -0.82 -1.74
O 2.48 -1.13 1.61
C 0.78 0.31 0.51
N 1.53 2.37 -0.85
C -1.24 -0.48 -0.67
H -0.81 -0.86 1.35
SMILES: C#CCC(=C=O)C#N

13
C6H4F2O
C 1.10 0.06 0.34
C -0.34 -0.19 0.72
H 1.61 0.60 1.14
F -2.47 -1.03 0.31
C 1.27 1.43 -1.95
H 1.61 -0.90 0.22
F -0.76 -2.23 -0.34
H -1.27 -0.52 -1.19
C -0.84 0.27 1.85
H 1.34 1.97 -2.86
C -1.22 -0.95 -0.20
C 1.21 0.82 -0.91
O -1.26 0.69 2.85
SMILES: C#CCC(=C=O)C(F)F

22
C9H12O
C -0.31 -1.37 2.06
H -1.40 -0.72 -0.29
H 0.48 -1.79 2.69
C 0.13 -0.72 -2.62
C 0.26 -0.40 1.05
C 0.60 0.52 -1.98
H 0.32 1.30 2.38
H 0.77 1.27 -2.75
H 1.56 0.33 -1.51
O -1.22 3.36 -1.13
H 1.43 1.44 1.02
H 1.81 0.35 2.36
H -1.02 -0.87 2.72
H -1.59 0.67 0.78
C -0.26 -1.75 -3.11
H -0.60 -2.65 -3.56
H 0.97 -0.94 0.41
C -0.39 1.03 -0.96
H -0.83 -2.20 1.57
C 1.00 0.74 1.74
C -0.83 2.26 -1.05
C -0.87 0.13 0.16
SMILES: C#CCC(=C=O)CC(C)C

17
C7H8O2
H 0.23 -1.54 1.64
C -1.56 0.26 0.19
H -2.55 0.15 -0.25
O 2.04 0.30 -0.52
H 1.11 0.72 1.28
H -0.12 3.53 -0.92
H -1.70 0.26 1.27
H 2.42 -0.46 1.30
C 1.55 -0.12 0.74
C 0.55 -1.26 0.63
C -0.53 2.60 -0.60
C -0.67 -0.90 -0.19
H 1.33 0.78 -0.95
C -1.01 1.56 -0.23
O -1.18 -2.18 -2.26
C -0.94 -1.57 -1.29
H 1.04 -2.13 0.19
SMILES: C#CCC(=C=O)CCO